## Enthalpies of isomers, calculated (isolated molecules, 298.15 K)

### C9H9FN2O (±1 kJ/mol)

isomer                 enthalpy above the lowest of these (kJ/mol)
O=C(Cc1ccncc1)/N=C/CF  0.0
O=C(Cc1ccncc1)/N=C\CF  1.0

### C7H7FO3 (±2 kJ/mol)

isomer              enthalpy above the lowest of these (kJ/mol)
CC(=O)Oc1ccc(CF)o1  0.0
CC(=O)Oc1cc(F)oc1C  2.4

### C7H11NO2 (±0.8 kJ/mol)

isomer                  enthalpy above the lowest of these (kJ/mol)
C=C[C@@H](N)OC/C=C/C=O  0.0
C=C[C@@H](N)OC/C=C\C=O  16.1

### C10H14O (±0.9 kJ/mol)

isomer                        enthalpy above the lowest of these (kJ/mol)
C#C[C@@H]1CCC[C@@H](C2CC2)O1  0.0
C#C[C@@H]1CCC[C@H](C2CC2)O1   2.2

### C9H10BrN (±2 kJ/mol)

isomer                   enthalpy above the lowest of these (kJ/mol)
N=C(Br)CCc1ccccc1        0.0
BrC/C=N/Cc1ccccc1        50.4
Cc1ccc(N2C[C@@H]2Br)cc1  107.0

### C6H12N2O (±1.7 kJ/mol)

isomer                 enthalpy above the lowest of these (kJ/mol)
NC[C@@H]1CCNC(=O)C1    0.0
NCN1CCCCC1=O           3.5
C[C@@H]1CCN(N)C(=O)C1  66.2

### C8H12BrNO2 (±0.9 kJ/mol)

isomer                               enthalpy above the lowest of these (kJ/mol)
CC(C)(C)[C@@H]1C(=O)NC(=O)[C@H]1Br   0.0
CC(C)(C)[C@@H]1C(=O)NC(=O)[C@@H]1Br  16.0

### C4H3FO3 (±1.5 kJ/mol)

isomer                 enthalpy above the lowest of these (kJ/mol)
O=C1C[C@@H](F)C(=O)O1  0.0
O=CC(=O)CC(=O)F        61.0
O=C=C(CF)C(=O)O        62.0
CC(=O)C(=O)C(=O)F      74.5
O=C=C(F)CC(=O)O        132.1
O=CC(=O)C(=O)CF        169.2
O=C(F)C(=O)[C@@H]1CO1  176.5